**Proton affinities of CN(C)c1ccc(CN)nn1 (calculated, gas phase, 298.15 K, from a machine-learned potential, ±0.02 eV)**

| ion formed | atom | proton affinity (eV) |
| --- | --- | --- |
| CN(C)c1ccc(CN)[nH+]n1 | N | 10.492 |
| CN(C)c1ccc(CN)n[nH+]1 | N | 10.309 |
| CN(C)c1ccc(C[NH3+])nn1 | N | 10.053 |
| C[NH+](C)c1ccc(CN)nn1 | N | 9.586 |